Geometry, calculated (gas phase, Å, at the energy minimum)

C=CCc1cccc([S@](C)=O)c1, C10H12OS

24
C=CCc1cccc([S@](C)=O)c1
H 0.824 3.065 1.321
H 2.877 -1.179 1.252
H 2.384 -1.233 -2.823
C -3.046 0.007 -1.193
C 1.406 1.022 1.027
H -1.623 2.580 1.079
H 1.576 -2.326 1.063
C 1.991 -1.402 0.653
H -2.689 0.943 -1.617
C 2.016 -0.981 -1.839
C 0.484 2.057 1.130
C -0.877 1.802 0.992
C -0.372 -0.545 0.665
H -4.075 -0.181 -1.488
H 2.462 1.230 1.136
H 3.132 -2.469 -0.895
H -2.407 -0.824 -1.484
C -1.286 0.499 0.749
H -0.715 -1.561 0.499
H 1.315 -0.162 -1.761
C 2.424 -1.658 -0.767
S -3.040 0.171 0.600
O -3.749 1.435 0.901
C 0.991 -0.291 0.797

Rotational constants (GHz): 1.518, 0.495, 0.424

C=Cc1cccc(-c2ccc(Cl)cc2)c1, C14H11Cl

26
C=Cc1cccc(-c2ccc(Cl)cc2)c1
H 1.437 4.307 0.035
C -0.639 -2.806 -1.918
C -0.128 2.720 1.433
H -0.672 -2.182 1.891
C -1.125 0.533 1.582
C 1.563 3.277 -0.279
H 2.727 1.981 -1.488
C -0.812 -3.645 0.341
C -0.522 -1.267 -0.046
Cl -0.956 -5.473 -1.641
H -0.413 -0.691 -2.112
H -1.824 -0.147 2.049
H -0.924 -4.479 1.016
H -1.588 2.156 2.900
C -0.380 0.109 0.476
C -0.506 -1.517 -1.420
H 3.162 3.770 -1.552
H -0.033 3.732 1.802
C 2.531 2.990 -1.154
H -0.636 -2.993 -2.981
H 1.074 0.680 -0.983
C -0.791 -3.862 -1.030
C 0.492 1.009 -0.133
C -0.999 1.832 2.053
C 0.636 2.317 0.337
C -0.677 -2.350 0.823

Rotational constants (GHz): 1.385, 0.231, 0.203